## Enthalpies of isomers (calculated, isolated molecules, 298.15 K, ±0.02 eV)

### C8H5F2N3

{"isomer": "FC(F)c1cnc2ncccc2n1", "delta_h_relative_to_the_lowest_isomer_listed_ev": 0.000}
{"isomer": "FC(F)c1cnnc2cccnc12", "delta_h_relative_to_the_lowest_isomer_listed_ev": 0.900}

### C7H12OS

{"isomer": "CC(C)/C=C/C(=O)CS", "delta_h_relative_to_the_lowest_isomer_listed_ev": 0.000}
{"isomer": "COC/C=C/C=C\\SC", "delta_h_relative_to_the_lowest_isomer_listed_ev": 1.183}
{"isomer": "CSCC=C=CCCO", "delta_h_relative_to_the_lowest_isomer_listed_ev": 1.339}
{"isomer": "COCC=C=CCSC", "delta_h_relative_to_the_lowest_isomer_listed_ev": 1.825}

### C12H19F2N3O6S

{"isomer": "COC(=O)[C@H]1N[C@H](C(=O)NCO)C[C@@H]([N+](=O)[O-])[C@@]1(CC(F)F)SC", "delta_h_relative_to_the_lowest_isomer_listed_ev": 0.000}
{"isomer": "COC(=O)[C@H]1N[C@@H](C(=O)NCO)C[C@H]([N+](=O)[O-])[C@@]1(CC(F)F)SC", "delta_h_relative_to_the_lowest_isomer_listed_ev": 0.028}
{"isomer": "COC(=O)[C@H]1N[C@@H](C(=O)NCO)C[C@H]([N+](=O)[O-])[C@]1(CC(F)F)SC", "delta_h_relative_to_the_lowest_isomer_listed_ev": 0.141}
{"isomer": "COC(=O)[C@H]1N[C@H](C(=O)NCO)C[C@H]([N+](=O)[O-])[C@@]1(CC(F)F)SC", "delta_h_relative_to_the_lowest_isomer_listed_ev": 0.162}

### C10H17FN2O

{"isomer": "O/N=C/[C@]1(F)CC[C@@H]2CCCN[C@H]2C1", "delta_h_relative_to_the_lowest_isomer_listed_ev": 0.000}
{"isomer": "CC[C@H]1C[C@H]2CNC[C@@]2(/C=N/O)[C@@H]1F", "delta_h_relative_to_the_lowest_isomer_listed_ev": 0.401}
{"isomer": "CCc1c(NO)[nH]c(F)c1C(C)(C)C", "delta_h_relative_to_the_lowest_isomer_listed_ev": 0.636}